Calculated bond dissociation enthalpy by substituent (isolated molecules, 298.15 K, ±2 kJ/mol)

substituent	molecule	product	bond dissociation enthalpy (kJ/mol)
ethynyl	C#CCNC(=O)NC[N+](=O)[O-]	C#CCNC([NH])=O + [CH2][N+](=O)[O-]	389
tert-butyl	CC(C)(C)CNC(=O)NC[N+](=O)[O-]	CC(C)(C)CNC([NH])=O + [CH2][N+](=O)[O-]	390
phenyl	O=C(NCc1ccccc1)NC[N+](=O)[O-]	[NH]C(=O)NCc1ccccc1 + [CH2][N+](=O)[O-]	390
acetamido	CC(=O)NCNC(=O)NC[N+](=O)[O-]	CC(=O)NCNC([NH])=O + [CH2][N+](=O)[O-]	394
dimethylamino	CN(C)CNC(=O)NC[N+](=O)[O-]	CN(C)CNC([NH])=O + [CH2][N+](=O)[O-]	400